Relaxed molecules, calculated positions (Å). Atoms in the order of the SMILES, hydrogens last

atom,x (Å),y (Å),z (Å)
O1,1.609,1.581,0.411
C2,0.789,0.835,-0.058
C3,-0.717,1.060,-0.087
C4,-1.188,1.836,1.116
F5,-2.513,2.112,0.994
F6,-1.038,1.091,2.240
C7,-1.299,-0.341,-0.267
C8,-0.265,-1.064,-1.146
C9,1.098,-0.515,-0.708
C10,1.823,-1.390,0.288
F11,0.993,-1.715,1.316
F12,2.193,-2.553,-0.303
H13,-0.921,1.673,-0.971
H14,-0.649,2.770,1.257
H15,-2.288,-0.324,-0.716
H16,-1.370,-0.828,0.704
H17,-0.321,-2.144,-1.043
H18,-0.430,-0.821,-2.195
H19,1.787,-0.350,-1.535
H20,2.708,-0.913,0.705

SMILES: O=C1[C@H](C(F)F)CC[C@@H]1C(F)F

---

atom,x (Å),y (Å),z (Å)
O1,-4.392,0.352,-2.507
C2,-3.510,-0.161,-1.859
C3,-2.298,0.554,-1.428
C4,-1.360,-0.073,-0.713
C5,-0.135,0.636,-0.272
O6,0.120,1.789,-0.501
O7,0.662,-0.191,0.427
C8,1.890,0.408,0.897
Si9,2.846,-0.912,1.836
H10,-3.571,-1.219,-1.549
H11,-2.191,1.596,-1.702
H12,-1.461,-1.114,-0.434
H13,1.653,1.267,1.527
H14,2.453,0.788,0.043
H15,4.101,-0.301,2.311
H16,3.144,-2.042,0.940
H17,2.051,-1.381,2.984

SMILES: O=C/C=C/C(=O)OC[SiH3]

---

atom,x (Å),y (Å),z (Å)
C1,4.032,-2.388,0.387
C2,2.740,-1.668,0.126
C3,2.344,-1.360,-1.176
C4,1.143,-0.714,-1.420
C5,0.284,-0.344,-0.375
C6,-0.960,0.338,-0.727
C7,-1.928,0.818,0.071
O8,-1.866,0.696,1.429
C9,-3.155,1.491,-0.467
C10,-3.338,2.906,0.038
F11,-3.600,2.875,1.415
C12,0.683,-0.653,0.931
C13,1.890,-1.302,1.167
H14,3.966,-3.433,0.081
H15,4.854,-1.935,-0.169
H16,4.285,-2.365,1.445
H17,2.984,-1.629,-2.006
H18,0.859,-0.484,-2.440
H19,-1.130,0.470,-1.787
H20,-2.538,1.262,1.820
H21,-3.098,1.522,-1.555
H22,-4.045,0.915,-0.198
H23,-4.191,3.390,-0.434
H24,-2.441,3.506,-0.102
H25,0.050,-0.384,1.762
H26,2.176,-1.527,2.186

SMILES: Cc1ccc(/C=C(\O)CCF)cc1